# Enthalpies of isomers (calculated, isolated molecules, 298.15 K)

## C11H17NO4S2 (±3 kJ/mol)

isomer: relative enthalpy (kJ/mol)
CC(C)c1cccc(S(=O)(=O)NCS(C)(=O)=O)c1: 0
CC(C)CNS(=O)(=O)c1cccc(S(C)(=O)=O)c1: 6
CCO[C@H](CCO)Sc1ccccc1S(N)(=O)=O: 19
CS(=O)(=O)C(=O)[C@H]1C[C@@H]2NC[C@H](C=O)C[C@H]2CS1: 36
CN[C@H]1CC[C@H](S(=O)(=O)c2ccco2)[C@H](OC)S1: 147

## C6H8N2O5 (±2 kJ/mol)

CC(=O)O/C=N\OC(=O)CC(N)=O: 0
CC(=O)OCC(=O)O/N=C/C(N)=O: 14
COC(=O)/C=N/OC(=O)CC(N)=O: 34
O=C(O)N1CC[C@H]([N+](=O)[O-])CC1=O: 62
CC(=O)N[C@H]1C[C@@H]([N+](=O)[O-])C(=O)O1: 124
CC(=O)N[C@H]1C[C@H]([N+](=O)[O-])OC1=O: 125
C=C[C@H](OC(=O)C[N+](=O)[O-])C(N)=O: 196
CC(=O)O[C@H]1CC(=O)N([N+](=O)[O-])C1: 208
CC(=O)N[C@H](O)/C=C/C(=O)[N+](=O)[O-]: 225
COC(=O)[C@H]1CC(=O)N([N+](=O)[O-])C1: 228
NCc1cc([C@H](O)[N+](=O)[O-])oc1O: 260
CC(=O)C/C=N\OC(=O)C[N+](=O)[O-]: 357

## C7H13F3N2 (±0.9 kJ/mol)

NC[C@H]1CCC[C@@H](C(F)(F)F)N1: 0
NC[C@H]1CCC[C@H](C(F)(F)F)N1: 6

## C5H5F6NO (±2 kJ/mol)

O=C(CC(F)(F)F)NCC(F)(F)F: 0
O=CN(CC(F)(F)F)CC(F)(F)F: 43
C/N=C(\CC(F)(F)F)OC(F)(F)F: 95

## C14H12BClO2 (±1.2 kJ/mol)

OB(O)c1cccc(/C=C/c2ccc(Cl)cc2)c1: 0
OB(O)c1cccc(/C=C\c2ccc(Cl)cc2)c1: 10

## C12H14N2O3 (±1.1 kJ/mol)

C=CO[C@H](/C=C/CN)c1ccc([N+](=O)[O-])cc1: 0
C=CO[C@H](/C=C\CN)c1ccc([N+](=O)[O-])cc1: 6

## C14H13BrF2N4 (±1.3 kJ/mol)

C[C@H](c1nccnn1)[C@]1(C(F)F)CNc2ccc(Br)cc21: 0
C[C@H](c1nccnn1)[C@@]1(C(F)F)CNc2ccc(Br)cc21: 1

## C7H10FNO (±0.8 kJ/mol)

O=C1N[C@H](C2CC2)[C@H]1CF: 0
O=C1N[C@H](C2CC2)[C@@H]1CF: 4